**Geometry, computed (isolated molecules, Å, at the energy minimum)**

**OC(O)(O)Cc1ccncc1, C7H9NO3**

Rotational constants (GHz): 2.673, 0.676, 0.617

20
OC(O)(O)Cc1ccncc1 C7H9NO3
O -1.553 -0.017 -1.684
C -1.648 -0.832 -0.546
O -3.000 -1.142 -0.420
O -0.933 -2.008 -0.691
C -1.125 -0.132 0.708
C 0.309 0.292 0.582
C 1.357 -0.592 0.830
C 2.664 -0.155 0.667
N 2.996 1.080 0.276
C 1.989 1.922 0.038
C 0.647 1.581 0.177
H -0.631 0.237 -1.791
H -3.491 -0.444 -0.860
H -1.354 -2.500 -1.402
H -1.762 0.734 0.878
H -1.255 -0.825 1.537
H 1.154 -1.609 1.134
H 3.490 -0.827 0.859
H 2.268 2.920 -0.275
H -0.122 2.316 -0.019

**OC(O)(S)COC(F)(F)F, C3H5F3O3S**

Rotational constants (GHz): 2.413, 0.549, 0.535

15
OC(O)(S)COC(F)(F)F C3H5F3O3S
O 0.547 0.040 1.904
C -0.262 -0.705 1.055
O 0.297 -1.941 0.736
S -1.859 -1.143 1.825
C -0.492 0.137 -0.186
O 0.780 0.212 -0.848
C 0.816 0.996 -1.934
F 0.558 2.274 -1.645
F 2.023 0.919 -2.459
F -0.075 0.625 -2.859
H 0.727 -0.505 2.676
H 1.046 -1.767 0.155
H -2.059 0.083 2.318
H -0.832 1.132 0.094
H -1.213 -0.355 -0.832

**OC(O)(S)Cc1ccncc1, C7H9NO2S**

Rotational constants (GHz): 2.578, 0.517, 0.483

20
OC(O)(S)Cc1ccncc1 C7H9NO2S
O 0.206 -0.053 2.264
C -0.277 1.048 1.558
O -1.649 0.940 1.308
S -0.185 2.585 2.548
C 0.546 1.147 0.272
C 0.307 -0.027 -0.636
C -0.636 0.041 -1.658
C -0.856 -1.076 -2.458
N -0.209 -2.232 -2.309
C 0.697 -2.290 -1.327
C 0.985 -1.233 -0.474
H -0.307 -0.112 3.077
H -1.771 0.201 0.700
H 1.118 2.446 2.812
H 1.598 1.207 0.551
H 0.268 2.072 -0.226
H -1.187 0.955 -1.839
H -1.584 -1.037 -3.258
H 1.216 -3.233 -1.217
H 1.720 -1.350 0.310

**OC(O)([SiH3])CCCl, C3H9ClO2Si**

Rotational constants (GHz): 3.669, 0.907, 0.881

16
OC(O)([SiH3])CCCl C3H9ClO2Si
O -0.210 1.422 0.705
C 0.017 0.445 -0.309
O 1.267 0.651 -0.925
Si -1.264 0.643 -1.707
C -0.099 -0.907 0.394
C 0.686 -1.035 1.685
Cl 2.465 -1.077 1.418
H -0.026 2.280 0.313
H 1.962 0.376 -0.314
H -1.015 -0.334 -2.782
H -2.611 0.428 -1.144
H -1.152 2.021 -2.221
H 0.184 -1.693 -0.306
H -1.148 -1.059 0.660
H 0.497 -0.195 2.343
H 0.447 -1.965 2.190

**OC(O)([SiH3])Cc1ccc(Cl)cc1, C8H11ClO2Si**

Rotational constants (GHz): 2.317, 0.288, 0.278

23
OC(O)([SiH3])Cc1ccc(Cl)cc1 C8H11ClO2Si
O -2.015 -0.193 0.844
C -0.870 0.419 1.427
O -0.710 1.730 0.936
Si -1.103 0.589 3.310
C 0.315 -0.481 1.059
C 0.605 -0.466 -0.416
C 1.557 0.409 -0.940
C 1.804 0.472 -2.308
C 1.086 -0.356 -3.158
Cl 1.382 -0.290 -4.862
C 0.134 -1.239 -2.663
C -0.102 -1.286 -1.297
H -2.749 0.419 0.952
H -0.486 1.667 -0.002
H 0.037 1.305 3.913
H -2.358 1.331 3.541
H -1.206 -0.763 3.890
H 1.190 -0.131 1.609
H 0.085 -1.492 1.395
H 2.120 1.047 -0.270
H 2.544 1.147 -2.709
H -0.411 -1.876 -3.343
H -0.852 -1.960 -0.907

**OC(O)CC1CC1, C5H10O2**

Rotational constants (GHz): 5.122, 1.693, 1.515

17
OC(O)CC1CC1 C5H10O2
O -0.099 -1.822 -1.153
C 0.236 -0.556 -1.653
O -0.875 0.059 -2.266
C 0.727 0.394 -0.576
C -0.287 0.606 0.516
C -0.324 -0.337 1.697
C 0.177 1.071 1.863
H -0.644 -1.681 -0.373
H 1.018 -0.744 -2.390
H -1.228 -0.567 -2.901
H 0.973 1.345 -1.050
H 1.645 -0.017 -0.152
H -1.242 0.988 0.183
H -1.281 -0.585 2.128
H 0.411 -1.129 1.726
H 1.239 1.208 2.000
H -0.446 1.767 2.402